# Reaction energies (calculated, gas phase, 298.15 K, from a machine-learned potential, ±0.03 eV)

reaction: heat of reaction (eV); ΔG (eV)
Cc1ccnc2cc(S)nc(S(C)(=O)=O)c12 + chlorine (ClCl) ⇌ Cc1cc(Cl)nc2cc(S)nc(S(C)(=O)=O)c12 + hydrogen chloride (Cl): -1.356; -1.329
c1ccc(-c2nccc(C3CCC3)n2)cc1 + hydrogen ([H][H]) ⇌ CCC(C)c1ccnc(-c2ccccc2)n1: -1.532; -1.207
COCC1CCC(C(C)C)C1=O + methane (C) ⇌ ethane (CC) + CCC1CCC(COC)C1=O: 0.168; 0.114
O=C(O)C(Cc1ccc(Cl)cc1)B(O)O + chlorine (ClCl) ⇌ O=C(O)C(Cc1ccc(Cl)c(Cl)c1)B(O)O + hydrogen chloride (Cl): -1.148; -1.128
OCc1cccc(NCC2CC2)c1 + chlorine (ClCl) ⇌ OCc1cccc(NC(Cl)C2CC2)c1 + hydrogen chloride (Cl): -1.479; -1.435
O=C(O)N1CCC(CO)CC1=O ⇌ C=C1CCN(C(=O)O)C(=O)C1 + water (O): 0.344; -0.142
ClCCC1CC1 + chlorine (ClCl) ⇌ ClCCC1(Cl)CC1 + hydrogen chloride (Cl): -1.297; -1.257
C=CCCc1cccc(C=C)c1 + chlorine (ClCl) ⇌ C=CCCc1cc(C=C)ccc1Cl + hydrogen chloride (Cl): -1.307; -1.275
CS(=O)(=O)CC1CO1 + chlorine (ClCl) ⇌ CS(=O)(=O)CC1(Cl)CO1 + hydrogen chloride (Cl): -1.237; -1.195